**Vibrations of C[C@](CF)(CNO)[C@H]1CCC[C@]1(NO)C(=O)CC(=O)N1CCCC1, C16H28FN3O4 (computed, isolated molecules, harmonic)**

Frequencies (harmonic, cm-1): 14, 31, 38, 50, 55, 70, 89, 98, 110, 139, 148, 158, 182, 195, 203, 209, 221, 225, 251, 262, 262, 281, 295, 303, 314, 322, 345, 352, 415, 430, 440, 457, 476, 513, 520, 549, 569, 573, 614, 634, 659, 684, 689, 716, 760, 781, 819, 839, 860, 868, 876, 893, 900, 915, 932, 936, 940, 950, 959, 969, 979, 982, 1000, 1022, 1028, 1039, 1046, 1059, 1060, 1069, 1086, 1096, 1106, 1121, 1147, 1159, 1180, 1198, 1201, 1206, 1228, 1234, 1238, 1252, 1260, 1265, 1281, 1290, 1306, 1315, 1323, 1330, 1336, 1342, 1353, 1358, 1358, 1366, 1377, 1381, 1398, 1407, 1416, 1434, 1443, 1472, 1486, 1491, 1493, 1497, 1498, 1500, 1505, 1506, 1516, 1520, 1524, 1525, 1535, 1564, 1682, 1745, 2988, 3002, 3039, 3047, 3051, 3052, 3056, 3063, 3065, 3067, 3088, 3093, 3098, 3101, 3107, 3113, 3120, 3126, 3126, 3128, 3133, 3142, 3144, 3175, 3514, 3517, 3555, 3813
Zero-point energy: 12.275 eV
Entropy at 298.15 K (vibrations below 60 cm^-1 counted as 60): 686.3 J/(mol K)
Rotational constants (GHz): 0.397, 0.137, 0.123